Conformers (computed, isolated molecules, atoms numbered as in the SMILES, hydrogens last, from a machine-learned potential, ±0.4 kJ/mol):

CC(=O)C[C@@H](Cc1ccco1)N=O

conformer	shape	relative energy (kJ/mol)
1	C1-C2-C4-C5 150°; C2-C4-C5-C6 170°; C4-C5-C6-C7 53°; C5-C6-C7-C8 87°; C4-C5-N12-O13 6°	0.00
2	C1-C2-C4-C5 -160°; C2-C4-C5-C6 65°; C4-C5-C6-C7 50°; C5-C6-C7-C8 89°; C4-C5-N12-O13 1°	0.09
3	C1-C2-C4-C5 -162°; C2-C4-C5-C6 64°; C4-C5-C6-C7 44°; C5-C6-C7-C8 89°; C4-C5-N12-O13 85°	4.77
4	C1-C2-C4-C5 -163°; C2-C4-C5-C6 59°; C4-C5-C6-C7 33°; C5-C6-C7-C8 -106°; C4-C5-N12-O13 111°	6.71

C=Cc1ccc(N)s1

conformer	shape	relative energy (kJ/mol)
1	C1-C2-C3-C4 179°; C5-C6-N7-H14 -19°	0.00
2	C1-C2-C3-C4 -1°; C5-C6-N7-H14 -17°	7.47

NC(=O)C(=O)/C=C/[C@@H](O)Cc1ccccc1

conformer	shape	relative energy (kJ/mol)
1	H17-N1-C2-O3 -180°; N1-C2-C4-O5 -1°; C2-C4-C6-C7 180°; C6-C7-C8-O9 -4°; C7-C8-O9-H22 176°	0.00
2	H17-N1-C2-O3 172°; N1-C2-C4-O5 14°; C2-C4-C6-C7 17°; C6-C7-C8-O9 2°; C7-C8-O9-H22 74°	0.24
3	H17-N1-C2-O3 -2°; N1-C2-C4-O5 -3°; C2-C4-C6-C7 -3°; C6-C7-C8-O9 -4°; C7-C8-O9-H22 175°	1.83
4	H17-N1-C2-O3 -180°; N1-C2-C4-O5 0°; C2-C4-C6-C7 177°; C6-C7-C8-O9 128°; C7-C8-O9-H22 -57°	4.04
5	H17-N1-C2-O3 0°; N1-C2-C4-O5 -2°; C2-C4-C6-C7 177°; C6-C7-C8-O9 125°; C7-C8-O9-H22 -58°	4.10

NC(=O)C(=O)/C=C\[C@@H](O)Cc1ccccc1

conformer	shape	relative energy (kJ/mol)
1	H17-N1-C2-O3 -179°; N1-C2-C4-O5 -2°; C2-C4-C6-C7 -171°; C6-C7-C8-O9 157°; C7-C8-O9-H22 177°	0.00
2	H17-N1-C2-O3 177°; N1-C2-C4-O5 -3°; C2-C4-C6-C7 -162°; C6-C7-C8-O9 -42°; C7-C8-O9-H22 47°; hydrogen bond O9-H···O5 1.78 Å	2.34
3	H17-N1-C2-O3 0°; N1-C2-C4-O5 2°; C2-C4-C6-C7 165°; C6-C7-C8-O9 70°; C7-C8-O9-H22 -71°; hydrogen bond O9-H···O5 2.00 Å	4.82
4	H17-N1-C2-O3 -6°; N1-C2-C4-O5 -17°; C2-C4-C6-C7 -44°; C6-C7-C8-O9 107°; C7-C8-O9-H22 -68°; hydrogen bond O9-H···O3 2.01 Å	7.16
5	H17-N1-C2-O3 0°; N1-C2-C4-O5 2°; C2-C4-C6-C7 179°; C6-C7-C8-O9 -42°; C7-C8-O9-H22 62°; hydrogen bond O9-H···O5 1.83 Å	7.22